**Enthalpies of isomers, calculated (gas phase, 298.15 K)**

C11H12O4 (±0.03 eV):

{"isomer": "C=C[C@H](OC(=O)Cc1ccco1)[C@H]1CO1", "enthalpy_above_the_lowest_of_these_ev": 2.991}
{"isomer": "C=C(CO/C=C\\OC(C)=O)c1ccco1", "enthalpy_above_the_lowest_of_these_ev": 2.624}
{"isomer": "O=C(COc1ccccc1)[C@H](O)[C@@H]1CO1", "enthalpy_above_the_lowest_of_these_ev": 2.541}
{"isomer": "C=C(CO/C=C\\c1ccco1)OC(C)=O", "enthalpy_above_the_lowest_of_these_ev": 2.468}
{"isomer": "C=C[C@H](OC/C=C/c1ccco1)C(=O)O", "enthalpy_above_the_lowest_of_these_ev": 2.421}
{"isomer": "C=C(CO/C=C\\CC(=O)O)c1ccco1", "enthalpy_above_the_lowest_of_these_ev": 2.169}
{"isomer": "C=C(CO/C=C\\c1ccco1)CC(=O)O", "enthalpy_above_the_lowest_of_these_ev": 2.091}
{"isomer": "C=C[C@H](OC(=O)Cc1ccco1)C(C)=O", "enthalpy_above_the_lowest_of_these_ev": 1.750}
{"isomer": "COC(=O)CC(=O)c1ccc(OC)cc1", "enthalpy_above_the_lowest_of_these_ev": 0.887}
{"isomer": "COC(=O)CC(=O)[C@H](O)c1ccccc1", "enthalpy_above_the_lowest_of_these_ev": 0.591}
{"isomer": "O=C(O)C[C@H](O)C(=O)Cc1ccccc1", "enthalpy_above_the_lowest_of_these_ev": 0.050}
{"isomer": "Cc1ccc(CC(=O)[C@H](O)C(=O)O)cc1", "enthalpy_above_the_lowest_of_these_ev": 0.000}

C3H5BO3 (±0.014 eV):

{"isomer": "C#CCOB(O)O", "enthalpy_above_the_lowest_of_these_ev": 0.393}
{"isomer": "CC(=C=O)B(O)O", "enthalpy_above_the_lowest_of_these_ev": 0.000}

C8H9NO2 (±0.02 eV):

{"isomer": "CC#CC1=CCC[C@H]1[N+](=O)[O-]", "enthalpy_above_the_lowest_of_these_ev": 4.486}
{"isomer": "COC(=O)[C@H]1[C@@H]2[C@@H](CC#N)[C@H]12", "enthalpy_above_the_lowest_of_these_ev": 2.303}
{"isomer": "CC(=O)O[C@H]1C=C(CC#N)C1", "enthalpy_above_the_lowest_of_these_ev": 1.426}
{"isomer": "N#CCC1=C[C@H](CC(=O)O)C1", "enthalpy_above_the_lowest_of_these_ev": 1.094}
{"isomer": "CC(=O)O[C@H]1CCC=C1C#N", "enthalpy_above_the_lowest_of_these_ev": 0.340}
{"isomer": "N#CC1=CCC[C@H]1CC(=O)O", "enthalpy_above_the_lowest_of_these_ev": 0.000}

C9H20O2Si (±0.02 eV):

{"isomer": "C[Si](C)(C)C(O)(O)CC1CCC1", "enthalpy_above_the_lowest_of_these_ev": 1.189}
{"isomer": "COC[C@H](CC=O)C[Si](C)(C)C", "enthalpy_above_the_lowest_of_these_ev": 1.148}
{"isomer": "C=CC[C@](O)(C[Si](C)(C)C)OC", "enthalpy_above_the_lowest_of_these_ev": 1.106}
{"isomer": "C=C(C)C[C@H](O)[C@@H](O)[Si](C)(C)C", "enthalpy_above_the_lowest_of_these_ev": 1.052}
{"isomer": "C=C(C)[C@H](O)[C@@H](O)C[Si](C)(C)C", "enthalpy_above_the_lowest_of_these_ev": 0.837}
{"isomer": "C[Si](C)(C)[C@H](CC=O)CCCO", "enthalpy_above_the_lowest_of_these_ev": 0.835}
{"isomer": "CC(C)CC(=O)OC[Si](C)(C)C", "enthalpy_above_the_lowest_of_these_ev": 0.022}
{"isomer": "CCC[C@H](OC(C)=O)[Si](C)(C)C", "enthalpy_above_the_lowest_of_these_ev": 0.000}

C6H9NO2S2 (±0.02 eV):

{"isomer": "CNc1ccc(S(C)(=O)=O)s1", "enthalpy_above_the_lowest_of_these_ev": 1.336}
{"isomer": "CCc1csc(S(C)(=O)=O)n1", "enthalpy_above_the_lowest_of_these_ev": 0.994}
{"isomer": "CC(=O)OCSSCCC#N", "enthalpy_above_the_lowest_of_these_ev": 0.391}
{"isomer": "N#CCCSSCCC(=O)O", "enthalpy_above_the_lowest_of_these_ev": 0.000}

C13H12N2O3 (±0.012 eV):

{"isomer": "C=CO[C@H](/C=C\\c1ccc([N+](=O)[O-])cc1)CC#N", "enthalpy_above_the_lowest_of_these_ev": 0.103}
{"isomer": "C=CO[C@H](/C=C/c1ccc([N+](=O)[O-])cc1)CC#N", "enthalpy_above_the_lowest_of_these_ev": 0.000}

C14H10ClN (±0.03 eV):

{"isomer": "Clc1ccc(C#CCc2ccncc2)cc1", "enthalpy_above_the_lowest_of_these_ev": 2.058}
{"isomer": "Clc1ccc(-c2c[nH]c3ccccc23)cc1", "enthalpy_above_the_lowest_of_these_ev": 0.000}

C12H13NO3 (±0.011 eV):

{"isomer": "COc1ccc(C[C@](O)(C#N)[C@H]2CO2)cc1", "enthalpy_above_the_lowest_of_these_ev": 0.027}
{"isomer": "COc1ccc(C[C@](O)(C#N)[C@@H]2CO2)cc1", "enthalpy_above_the_lowest_of_these_ev": 0.000}